Bond lengths and angles, computed (gas phase, atoms numbered as in the SMILES, hydrogens last)

**S[C@@H]1CCC[C@H](C2CC2)N1**

| bond | length (Å) |
| --- | --- |
| S1-C2 | 1.809 |
| C2-C3 | 1.520 |
| C3-C4 | 1.526 |
| C4-C5 | 1.524 |
| C5-C6 | 1.521 |
| C6-C7 | 1.500 |
| C7-C8 | 1.503 |
| C8-C9 | 1.505 |
| C6-N10 | 1.463 |
| N10-C2 | 1.452 |
| C9-C7 | 1.499 |
| S1-H11 | 1.339 |
| C2-H12 | 1.102 |
| C3-H13 | 1.089 |
| C3-H14 | 1.092 |
| C4-H15 | 1.094 |
| C4-H16 | 1.090 |
| C5-H17 | 1.093 |
| C5-H18 | 1.091 |
| C6-H19 | 1.105 |
| C7-H20 | 1.082 |
| C8-H21 | 1.079 |
| C8-H22 | 1.081 |
| C9-H23 | 1.079 |
| C9-H24 | 1.081 |
| N10-H25 | 1.013 |

| angle | value (degrees) |
| --- | --- |
| S1-C2-C3 | 113.2 |
| S1-C2-N10 | 110.0 |
| C3-C2-N10 | 109.3 |
| C2-C3-C4 | 110.1 |
| C3-C4-C5 | 110.8 |
| C4-C5-C6 | 110.8 |
| C5-C6-C7 | 112.5 |
| C5-C6-N10 | 108.7 |
| C7-C6-N10 | 109.1 |
| C6-C7-C8 | 119.0 |
| C6-C7-C9 | 119.1 |
| C8-C7-C9 | 60.2 |
| C7-C8-C9 | 59.8 |
| C8-C9-C7 | 60.0 |

**S[C@@H]1CCC[C@@H](S)N1**

| bond | length (Å) |
| --- | --- |
| S1-C2 | 1.859 |
| C2-C3 | 1.523 |
| C3-C4 | 1.524 |
| C4-C5 | 1.527 |
| C5-C6 | 1.520 |
| C6-S7 | 1.806 |
| C6-N8 | 1.457 |
| N8-C2 | 1.444 |
| S1-H9 | 1.337 |
| C2-H10 | 1.087 |
| C3-H11 | 1.089 |
| C3-H12 | 1.092 |
| C4-H13 | 1.090 |
| C4-H14 | 1.093 |
| C5-H15 | 1.089 |
| C5-H16 | 1.093 |
| C6-H17 | 1.098 |
| S7-H18 | 1.339 |
| N8-H19 | 1.011 |

| angle | value (degrees) |
| --- | --- |
| S1-C2-C3 | 107.8 |
| S1-C2-N8 | 115.4 |
| C3-C2-N8 | 109.6 |
| C2-C3-C4 | 111.3 |
| C3-C4-C5 | 110.4 |
| C4-C5-C6 | 110.3 |
| C5-C6-S7 | 113.3 |
| C5-C6-N8 | 109.3 |
| S7-C6-N8 | 109.6 |
| C6-N8-C2 | 114.3 |

**S[C@@H]1CCC[C@@H](c2ccccc2)N1**

| bond | length (Å) |
| --- | --- |
| S1-C2 | 1.863 |
| C2-C3 | 1.524 |
| C3-C4 | 1.525 |
| C4-C5 | 1.524 |
| C5-C6 | 1.527 |
| C6-C7 | 1.505 |
| C7:C8 | 1.396 |
| C8:C9 | 1.389 |
| C9:C10 | 1.392 |
| C10:C11 | 1.389 |
| C11:C12 | 1.391 |
| C6-N13 | 1.464 |
| N13-C2 | 1.440 |
| C12:C7 | 1.393 |
| S1-H14 | 1.337 |
| C2-H15 | 1.087 |
| C3-H16 | 1.092 |
| C3-H17 | 1.089 |
| C4-H18 | 1.093 |
| C4-H19 | 1.090 |
| C5-H20 | 1.093 |
| C5-H21 | 1.091 |
| C6-H22 | 1.099 |
| C8-H23 | 1.081 |
| C9-H24 | 1.081 |
| C10-H25 | 1.081 |
| C11-H26 | 1.081 |
| C12-H27 | 1.083 |
| N13-H28 | 1.012 |

| angle | value (degrees) |
| --- | --- |
| S1-C2-C3 | 107.5 |
| S1-C2-N13 | 115.5 |
| C3-C2-N13 | 109.8 |
| C2-C3-C4 | 111.4 |
| C3-C4-C5 | 110.1 |
| C4-C5-C6 | 110.5 |
| C5-C6-C7 | 112.0 |
| C5-C6-N13 | 108.4 |
| C7-C6-N13 | 109.9 |
| C6-C7-C8 | 120.9 |
| C6-C7-C12 | 120.2 |
| C8-C7-C12 | 118.9 |
| C7-C8-C9 | 120.5 |
| C8-C9-C10 | 120.2 |

**S[C@@H]1CCC[C@H](c2ccccc2)N1**

| bond | length (Å) |
| --- | --- |
| S1-C2 | 1.809 |
| C2-C3 | 1.520 |
| C3-C4 | 1.526 |
| C4-C5 | 1.523 |
| C5-C6 | 1.527 |
| C6-C7 | 1.506 |
| C7:C8 | 1.393 |
| C8:C9 | 1.392 |
| C9:C10 | 1.389 |
| C10:C11 | 1.392 |
| C11:C12 | 1.389 |
| C6-N13 | 1.466 |
| N13-C2 | 1.454 |
| C12:C7 | 1.396 |
| S1-H14 | 1.339 |
| C2-H15 | 1.102 |
| C3-H16 | 1.089 |
| C3-H17 | 1.093 |
| C4-H18 | 1.090 |
| C4-H19 | 1.094 |
| C5-H20 | 1.091 |
| C5-H21 | 1.092 |
| C6-H22 | 1.102 |
| C8-H23 | 1.083 |
| C9-H24 | 1.081 |
| C10-H25 | 1.081 |
| C11-H26 | 1.081 |
| C12-H27 | 1.081 |
| N13-H28 | 1.013 |

| angle | value (degrees) |
| --- | --- |
| S1-C2-C3 | 113.3 |
| S1-C2-N13 | 110.0 |
| C3-C2-N13 | 109.4 |
| C2-C3-C4 | 110.0 |
| C3-C4-C5 | 110.6 |
| C4-C5-C6 | 110.6 |
| C5-C6-C7 | 111.8 |
| C5-C6-N13 | 108.5 |
| C7-C6-N13 | 110.0 |
| C6-C7-C8 | 120.5 |
| C6-C7-C12 | 120.6 |
| C8-C7-C12 | 119.0 |
| C7-C8-C9 | 120.7 |
| C8-C9-C10 | 120.0 |